## Calculated isomers (gas phase, 298.15 K, ±0.3 kcal/mol)

### C18H20BrFN2

| isomer | relative enthalpy (kcal/mol) |
| --- | --- |
| C#CCc1cc(F)ccc1C#C[C@@H]1C[C@H](Br)[C@@H](C)N(CN)C1 | 0.0 |
| C#CCc1cc(F)ccc1C#C[C@@H]1C[C@@H](Br)[C@@H](C)N(CN)C1 | 0.1 |
| C#CCc1cc(F)ccc1C#C[C@@H]1C[C@H](Br)[C@H](C)N(CN)C1 | 0.5 |
| C#CCc1cc(F)ccc1C#C[C@@H]1C[C@@H](Br)[C@H](C)N(CN)C1 | 1.1 |

### C7H11BO3

| isomer | relative enthalpy (kcal/mol) |
| --- | --- |
| O=C[C@@H](/C=C/B(O)O)C1CC1 | 0.0 |
| O=C[C@@H](/C=C\B(O)O)C1CC1 | 0.5 |